Computed reaction thermochemistry (isolated molecules, 298.15 K, from a machine-learned potential, ±0.5 kcal/mol)

reaction: reaction enthalpy (kcal/mol); Gibbs energy of reaction (kcal/mol)
- CC=CC(=O)OC + Br ⇌ CCC(Br)C(=O)OC: -12.0; -1.1
- CC=CC(=O)OC + ClCl ⇌ COC(=O)C=CCCl + Cl: -26.2; -25.7
- CC=CC=O + Br ⇌ CCC(Br)C=O: -11.7; -1.1
- CC=CC=O + Br ⇌ CC(Br)CC=O: -13.4; -2.6
- CC=CCC + Br ⇌ CCC(Br)CC: -17.9; -6.8
- CC=CCC + C=CC=C ⇌ CCC1CC=CCC1C: -38.0; -22.7
- CC=CCC(C)=O + O ⇌ CC=CCC(C)(O)O: -7.4; 4.9
- CC=CCC(C)=O + [H][H] ⇌ CC=CCC(C)O: -15.6; -6.1